Calculated reaction enthalpies from bond strengths (isolated molecules, 298.15 K, bond dissociation enthalpies in kJ/mol, machine-learned potential, ±2 kJ/mol):

C=C(C)CCC#N + hydrogen chloride, Cl -> C=C(C)CCl + acetonitrile, CC#N: ΔH 22.5 kJ/mol
  broken: C-C in C=C(C)CCC#N 292.9, Cl-H in hydrogen chloride, Cl 431.1
  formed: C-Cl in C=C(C)CCl 298.4, C-H in acetonitrile, CC#N 403.1

C#CC1CCC(C=C)CC1 + water, O -> C#CC1CCC(C(=C)O)CC1 + hydrogen, [H][H]: ΔH 55.6 kJ/mol
  broken: C-H in C#CC1CCC(C=C)CC1 451.5, O-H in water, O 496.4
  formed: C-O in C#CC1CCC(C(=C)O)CC1 456.9, H-H in hydrogen, [H][H] 435.4

CC(=O)NC1CCCC(NC(C)=O)C1 + hydrogen, [H][H] -> acetamide, CC(N)=O + acetamidocyclohexane, CC(=O)NC1CCCCC1: ΔH -42.4 kJ/mol
  broken: N-C in CC(=O)NC1CCCC(NC(C)=O)C1 403.9, H-H in hydrogen, [H][H] 435.4
  formed: N-H in acetamide, CC(N)=O 466.9, C-H in acetamidocyclohexane, CC(=O)NC1CCCCC1 414.8